A distorted molecule, calculated positions (Å) and forces (eV/Å, ±0.009). Atoms in the order of the SMILES, hydrogens last

## CC#C/N=C\C=C/S

Energy above the relaxed shape: 1.176 eV

15
positions, forces
C -2.555 -1.756 -1.750 1.446 -1.222 -4.844
C -1.525 -0.769 -1.688 3.986 3.158 1.609
C -0.569 -0.005 -1.389 -1.740 -0.461 -1.242
N 0.394 1.053 -1.352 -4.877 -2.873 -5.450
C 1.045 1.173 -0.340 1.611 -0.070 4.703
C 0.843 0.425 0.883 3.553 2.796 0.979
C 1.573 0.667 1.999 -0.522 -0.781 0.509
S 2.838 1.862 2.112 0.305 -0.075 1.130
H -3.470 -1.293 -2.043 -0.851 -0.033 0.081
H -2.228 -2.499 -2.670 -1.019 1.685 1.991
H -2.587 -2.385 -0.945 -0.436 -1.240 2.261
H 1.722 1.972 -0.371 1.223 1.000 0.378
H 0.178 -0.314 0.949 -2.671 -2.686 -0.132
H 1.375 0.057 2.913 0.248 0.676 -0.871
H 3.112 1.678 3.455 -0.255 0.126 -1.103